# Conformers (computed, isolated molecules, atoms numbered as in the SMILES, hydrogens last, ±0.1 kcal/mol)

## O=C(Oc1ccncc1)c1cnnn1/C=N/[C@@]1(OC(F)(F)F)CN1

conformer: shape, ΔE (kcal/mol)
- 1: O1-C2-O3-C4 21°; C2-O3-C4-C5 -159°; O1-C2-C10-C11 49°; N13-N14-C15-N16 -164°; C15-N16-C17-O18 -5°, 0.00
- 2: O1-C2-O3-C4 21°; C2-O3-C4-C5 -163°; O1-C2-C10-C11 49°; N13-N14-C15-N16 -162°; C15-N16-C17-O18 -2°, 0.02
- 3: O1-C2-O3-C4 2°; C2-O3-C4-C5 54°; O1-C2-C10-C11 -178°; N13-N14-C15-N16 -4°; C15-N16-C17-O18 0°, 0.38
- 4: O1-C2-O3-C4 -4°; C2-O3-C4-C5 -48°; O1-C2-C10-C11 147°; N13-N14-C15-N16 153°; C15-N16-C17-O18 5°, 0.56
- 5: O1-C2-O3-C4 1°; C2-O3-C4-C5 53°; O1-C2-C10-C11 143°; N13-N14-C15-N16 155°; C15-N16-C17-O18 6°, 0.84

## O=[N+]([O-])[C@@H]1[C@@H](O)[C@@H](F)[C@H]2CCS[C@@H]2C[C@H]1NCc1ccccc1

- 1: O1-N2-C4-C5 53°; C4-C5-O6-H26 -69°; C14-C15-N16-C17 -72°; C15-N16-C17-C18 -67°; N16-C17-C18-C19 135°; hydrogen bond O6-H···O1 2.19 Å, 0.00
- 2: O1-N2-C4-C5 43°; C4-C5-O6-H26 -67°; C14-C15-N16-C17 64°; C15-N16-C17-C18 172°; N16-C17-C18-C19 89°; hydrogen bond O6-H···O1 2.09 Å, 1.01
- 3: O1-N2-C4-C5 -108°; C4-C5-O6-H26 67°; C14-C15-N16-C17 69°; C15-N16-C17-C18 -179°; N16-C17-C18-C19 69°, 1.61
- 4: O1-N2-C4-C5 -131°; C4-C5-O6-H26 -77°; C14-C15-N16-C17 -162°; C15-N16-C17-C18 173°; N16-C17-C18-C19 -121°, 1.98
- 5: O1-N2-C4-C5 -164°; C4-C5-O6-H26 83°; C14-C15-N16-C17 -154°; C15-N16-C17-C18 -178°; N16-C17-C18-C19 -158°, 1.99

## O=[N+]([O-])[C@@H]1[C@H](O)[C@@H](F)[C@@H]2CCS[C@H]2C[C@H]1NCc1ccccc1

- 1: O1-N2-C4-C5 -121°; C4-C5-O6-H26 57°; C14-C15-N16-C17 -78°; C15-N16-C17-C18 179°; N16-C17-C18-C19 -125°; hydrogen bond O6-H···O3 2.15 Å, 0.00
- 2: O1-N2-C4-C5 58°; C4-C5-O6-H26 56°; C14-C15-N16-C17 -129°; C15-N16-C17-C18 50°; N16-C17-C18-C19 -108°; hydrogen bond O6-H···O1 2.16 Å, 0.20
- 3: O1-N2-C4-C5 -126°; C4-C5-O6-H26 59°; C14-C15-N16-C17 67°; C15-N16-C17-C18 168°; N16-C17-C18-C19 -102°; hydrogen bond O6-H···O3 2.18 Å, 0.74
- 4: O1-N2-C4-C5 -125°; C4-C5-O6-H26 57°; C14-C15-N16-C17 -73°; C15-N16-C17-C18 -67°; N16-C17-C18-C19 -52°; hydrogen bond O6-H···O3 2.15 Å, 0.76
- 5: O1-N2-C4-C5 52°; C4-C5-O6-H26 57°; C14-C15-N16-C17 -72°; C15-N16-C17-C18 -51°; N16-C17-C18-C19 118°; hydrogen bond O6-H···O1 2.15 Å, 0.86

## CCO[C@@H]1Cc2cccnc2S1

- 1: C1-C2-O3-C4 176°; C2-O3-C4-C5 58°, 0.00
- 2: C1-C2-O3-C4 76°; C2-O3-C4-C5 -176°, 0.17
- 3: C1-C2-O3-C4 177°; C2-O3-C4-C5 -174°, 1.09
- 4: C1-C2-O3-C4 -71°; C2-O3-C4-C5 -153°, 1.63

## O=CCNC(=O)NCCc1ccccc1

- 1: O1-C2-C3-N4 -4°; C2-C3-N4-C5 174°; C3-N4-C5-O6 10°; N4-C5-N7-C8 3°; C5-N7-C8-C9 94°, 0.00
- 2: O1-C2-C3-N4 4°; C2-C3-N4-C5 -153°; C3-N4-C5-O6 -10°; N4-C5-N7-C8 168°; C5-N7-C8-C9 166°, 0.16
- 3: O1-C2-C3-N4 4°; C2-C3-N4-C5 -157°; C3-N4-C5-O6 -10°; N4-C5-N7-C8 167°; C5-N7-C8-C9 169°, 0.18
- 4: O1-C2-C3-N4 3°; C2-C3-N4-C5 -161°; C3-N4-C5-O6 -11°; N4-C5-N7-C8 24°; C5-N7-C8-C9 67°, 0.83
- 5: O1-C2-C3-N4 -3°; C2-C3-N4-C5 157°; C3-N4-C5-O6 9°; N4-C5-N7-C8 -165°; C5-N7-C8-C9 93°, 1.11

## C[Si](C)(C)[C@@H]1CCC[C@H](F)C1

- 1: C1-Si2-C5-C6 62°; Si2 on C5 equatorial; F10 on C9 equatorial, 0.00
- 2: C1-Si2-C5-C6 -78°; Si2 on C5 axial; F10 on C9 axial, 2.19
- 3: C1-Si2-C5-C6 68°, 5.50
- 4: C1-Si2-C5-C6 69°, 6.37